Deprotonation enthalpy by substituent, calculated (gas phase, 298.15 K, ±3 kJ/mol):

| substituent | molecule | product | deprotonation enthalpy (kJ/mol) |
| --- | --- | --- | --- |
| methoxycarbonyl | COC(=O)c1ccc2nc(C(=O)OC)[nH]c2c1 | COC(=O)c1ccc2nc(C(=O)OC)[n-]c2c1 | 1385 |
| bromo | COC(=O)c1ccc2nc(Br)[nH]c2c1 | COC(=O)c1ccc2nc(Br)[n-]c2c1 | 1360 |
| trifluoromethyl | COC(=O)c1ccc2nc(C(F)(F)F)[nH]c2c1 | COC(=O)c1ccc2nc(C(F)(F)F)[n-]c2c1 | 1349 |
| methyl | COC(=O)c1ccc2nc(C)[nH]c2c1 | COC(=O)c1ccc2nc(C)[n-]c2c1 | 1403 |
| methylthio | COC(=O)c1ccc2nc(SC)[nH]c2c1 | COC(=O)c1ccc2nc(SC)[n-]c2c1 | 1385 |
| formyl | COC(=O)c1ccc2nc(C=O)[nH]c2c1 | COC(=O)c1ccc2nc(C=O)[n-]c2c1 | 1374 |
| carbamoyl | COC(=O)c1ccc2nc(C(N)=O)[nH]c2c1 | COC(=O)c1ccc2nc(C(N)=O)[n-]c2c1 | 1388 |
| ethynyl | C#Cc1nc2ccc(C(=O)OC)cc2[nH]1 | C#Cc1nc2ccc(C(=O)OC)cc2[n-]1 | 1377 |